Distorted molecules: calculated positions (Å) and forces (eV/Å, ±0.009); atoms in the order of the SMILES, hydrogens last

## C/N=C(\CC(=O)OC)C1CCC1

Energy above the relaxed shape: 1.433 eV

atom  x (Å)   y (Å)   z (Å)   Fx (eV/Å)  Fy (eV/Å)  Fz (eV/Å)
C1    -2.591  -0.829  -1.269  -0.021     1.243      -0.595
N2    -1.499  0.133   -1.216  2.104      0.039      0.713
C3    -0.423  -0.139  -0.534  -1.644     -1.241     -1.011
C4    -0.249  -1.514  0.241   3.296      1.990      -3.001
C5    -0.739  -1.335  1.530   -4.107     -1.844     4.981
O6    -1.816  -1.869  1.940   3.072      1.925      -0.924
O7    0.062   -0.601  2.326   -0.331     -0.127     -0.043
C8    -0.388  -0.377  3.655   0.429      -2.878     1.939
C9    0.769   0.753   -0.529  -1.104     0.738      -1.448
C10   2.006   0.344   -1.316  1.250      -3.672     -2.365
C11   2.225   1.737   -1.783  -0.008     2.759      0.555
C12   0.686   2.058   -1.397  0.993      -0.069     -0.418
H13   -3.504  -0.274  -1.536  0.402      -0.451     -0.231
H14   -2.743  -1.246  -0.327  -0.448     -0.906     1.614
H15   -2.368  -1.632  -1.960  -0.095     0.025      -0.376
H16   -0.755  -2.272  -0.243  -1.082     -1.431     -0.937
H17   0.847   -1.765  0.246   -0.943     0.348      0.074
H18   -0.536  -1.368  4.315   0.565      1.867      -1.850
H19   -1.322  0.091   3.715   -1.319     0.811      -0.374
H20   0.360   0.217   4.145   0.348      0.240      -0.029
H21   1.014   1.010   0.459   0.496      0.206      1.459
H22   1.774   -0.252  -2.312  -0.136     0.657      2.129
H23   2.872   -0.253  -0.841  -1.376     1.116      -0.437
H24   2.905   2.231   -1.062  -0.405     0.137      -0.342
H25   2.583   2.025   -2.803  -0.399     -0.728     0.771
H26   0.494   3.038   -0.854  -0.003     -1.325     -0.915
H27   0.034   1.854   -2.290  0.468      0.571      1.059

## CC#CC(=N)Cc1ccc(N)cc1

Energy above the relaxed shape: 0.485 eV

atom  x (Å)   y (Å)   z (Å)   Fx (eV/Å)  Fy (eV/Å)  Fz (eV/Å)
C1    2.386   0.739   3.155   -0.121     -0.105     1.323
C2    1.472   -0.245  2.580   0.951      1.283      0.432
C3    0.705   -1.012  2.082   -0.630     -1.078     -0.214
C4    -0.188  -1.953  1.487   -0.304     -0.719     -1.393
N5    0.031   -3.225  1.352   -0.157     1.211      0.447
C6    -1.404  -1.343  0.807   -1.933     -2.157     2.074
C7    -1.119  -0.469  -0.302  0.725      2.243      -2.082
C8    -1.213  0.966   -0.183  1.465      -2.328     -2.197
C9    -0.758  1.754   -1.244  -0.716     0.327      -0.562
C10   -0.348  1.232   -2.494  -0.529     -1.377     1.156
N11   0.032   2.040   -3.546  -0.248     1.793      0.471
C12   -0.308  -0.177  -2.622  -0.272     0.526      1.754
C13   -0.662  -1.006  -1.534  0.169      0.961      0.137
H14   3.390   0.288   3.266   -0.461     0.432      -0.115
H15   2.429   1.664   2.568   0.034      -0.360     0.111
H16   2.012   0.993   4.195   0.522      -0.167     -1.162
H17   0.905   -3.413  1.830   0.266      -0.352     0.078
H18   -1.942  -0.785  1.605   0.147      -0.258     -0.472
H19   -2.080  -2.218  0.502   0.972      1.146      0.410
H20   -1.513  1.410   0.715   -0.505     0.530      1.146
H21   -0.882  2.831   -1.189  0.206      -0.007     0.176
H22   -0.025  1.608   -4.434  -0.056     -0.306     -0.711
H23   -0.396  2.982   -3.551  0.500      -1.102     0.016
H24   0.086   -0.614  -3.500  0.194      -0.392     -0.867
H25   -0.509  -2.082  -1.626  -0.217     0.255      0.042